**Bond dissociation enthalpy by substituent, calculated (gas phase, 298.15 K, ±2 kJ/mol)**

substituent,molecule,product,bond dissociation enthalpy (kJ/mol)
phenoxy,c1ccc(OCOCOCc2cccs2)cc1,[CH2]OCOc1ccccc1 + [O]Cc1cccs1,377
H,COCOCc1cccs1,[CH2]OC + [O]Cc1cccs1,378
benzyl,c1ccc(CCOCOCc2cccs2)cc1,[CH2]OCCc1ccccc1 + [O]Cc1cccs1,378
methylthio,CSCOCOCc1cccs1,[CH2]OCSC + [O]Cc1cccs1,381
4-aminophenyl,Nc1ccc(COCOCc2cccs2)cc1,[CH2]OCc1ccc(N)cc1 + [O]Cc1cccs1,383
methylsulfinyl,CS(=O)COCOCc1cccs1,[CH2]OCS(C)=O + [O]Cc1cccs1,385
acetoxy,CC(=O)OCOCOCc1cccs1,[CH2]OCOC(C)=O + [O]Cc1cccs1,385

substituent,molecule,product,bond dissociation enthalpy (kJ/mol)
2-thienyl,N#CCC(=O)OC(=O)Cc1cccs1,N#CCC(=O)O[C]=O + [CH2]c1cccs1,324
cyano,N#CCC(=O)OC(=O)CC#N,[CH2]C#N + N#CCC(=O)O[C]=O,335
formyl,N#CCC(=O)OC(=O)CC=O,N#CCC(=O)O[C]=O + [CH2]C=O,348
dimethylphosphino,CP(C)CC(=O)OC(=O)CC#N,[CH2]P(C)C + N#CCC(=O)O[C]=O,373
propargyl,C#CCCC(=O)OC(=O)CC#N,C#CC[CH2] + N#CCC(=O)O[C]=O,391
H,CC(=O)OC(=O)CC#N,[CH3] + N#CCC(=O)O[C]=O,392

substituent,molecule,product,bond dissociation enthalpy (kJ/mol)
methoxy,CON1CCC(O)CC1,CON1C[CH]C(O)CC1 + [H],422
dimethylamino,CN(C)N1CCC(O)CC1,CN(C)N1C[CH]C(O)CC1 + [H],422
phenyl,OC1CCN(c2ccccc2)CC1,OC1[CH]CN(c2ccccc2)CC1 + [H],422
carbamoyl,NC(=O)N1CCC(O)CC1,NC(=O)N1C[CH]C(O)CC1 + [H],423
cyclopropyl,OC1CCN(C2CC2)CC1,OC1[CH]CN(C2CC2)CC1 + [H],423
carboxy,O=C(O)N1CCC(O)CC1,O=C(O)N1C[CH]C(O)CC1 + [H],423
methylsulfonyl,CS(=O)(=O)N1CCC(O)CC1,CS(=O)(=O)N1C[CH]C(O)CC1 + [H],425
acetoxy,CC(=O)ON1CCC(O)CC1,CC(=O)ON1C[CH]C(O)CC1 + [H],426